Conformers of C/C=C/c1ccc(/C=C\[C@@H]2C[C@H](SC)N2)cc1NCc1nnno1 (computed, gas phase, atoms numbered as in the SMILES, hydrogens last, ±0.4 kJ/mol):

conformer	shape	energy above the lowest (kJ/mol)
1	C2-C3-C4-C5 38°; C6-C7-C8-C9 151°; C8-C9-C10-C11 -166°; C11-C12-S13-C14 176°; C16-C17-N18-C19 -16°	0.00
2	C2-C3-C4-C5 -40°; C6-C7-C8-C9 -45°; C8-C9-C10-C11 -141°; C11-C12-S13-C14 -54°; C16-C17-N18-C19 14°	9.65
3	C2-C3-C4-C5 36°; C6-C7-C8-C9 150°; C8-C9-C10-C11 -164°; C11-C12-S13-C14 177°; C16-C17-N18-C19 21°	10.34
4	C2-C3-C4-C5 -42°; C6-C7-C8-C9 38°; C8-C9-C10-C11 -116°; C11-C12-S13-C14 -176°; C16-C17-N18-C19 -29°	21.13
5	C2-C3-C4-C5 -38°; C6-C7-C8-C9 -35°; C8-C9-C10-C11 -159°; C11-C12-S13-C14 81°; C16-C17-N18-C19 9°	25.23